Computed bonds broken and formed (gas phase, 298.15 K, bond dissociation enthalpies in kJ/mol, ±2 kJ/mol)

CCCC(O)CO + hydrogen chloride (Cl) -> CCCCl + ethylene glycol (OCCO): ΔH 39.1 kJ/mol
  broken: C-C in CCCC(O)CO 358.9, Cl-H in hydrogen chloride (Cl) 431.1
  formed: C-Cl in CCCCl 356.2, C-H in ethylene glycol (OCCO) 394.7

CN(C)CC(O)CO + hydrogen peroxide (OO) -> CN(C)CC(O)O + OCO: ΔH -259.8 kJ/mol
  broken: C-C in CN(C)CC(O)CO 353.4, O-O in hydrogen peroxide (OO) 209.5
  formed: C-O in CN(C)CC(O)O 409.9, C-O in OCO 412.8

COC(=O)C(O)C(O)CC(=O)O + chloromethane (CCl) -> COC(=O)C(O)C(C)O + O=C(O)CCl: ΔH 17.4 kJ/mol
  broken: C-C in COC(=O)C(O)C(O)CC(=O)O 352.5, C-Cl in chloromethane (CCl) 349.7
  formed: C-C in COC(=O)C(O)C(C)O 367.3, C-Cl in O=C(O)CCl 317.5

COC(O)C(C)O + hydrogen chloride (Cl) -> COC(O)C(O)Cl + methane (C): ΔH 12.1 kJ/mol
  broken: C-C in COC(O)C(C)O 368.7, Cl-H in hydrogen chloride (Cl) 431.1
  formed: C-Cl in COC(O)C(O)Cl 349.7, C-H in methane (C) 438.0

COCC(O)C(O)C(N)=O + methane (C) -> CCC(O)C(O)C(N)=O + methanol (CO): ΔH -6.8 kJ/mol
  broken: C-O in COCC(O)C(O)C(N)=O 370.5, C-H in methane (C) 438.0
  formed: C-C in CCC(O)C(O)C(N)=O 377.2, O-H in methanol (CO) 438.1